## Six-legged bug cut from lithium fluoride, Li26F26, heated, 1.5 ps at each temperature, calculated

| temperature (K) | bonds left from before heating | pieces | outcome |
| --- | --- | --- | --- |
| 300 | 95% | 1 | bends but holds |
| 700 | 85% | 1 | bends but holds |
| 1100 | 70% | 1 | rearranges |
| 1600 | 34% | 1 | loses its order |
| 2200 | 16% | 2 | loses its order and sheds a piece |

Pieces at the end of 2200 K: Li25F25 and LiF